**Computed bond dissociation enthalpies of CSC1CCCC(C(C)C)N1 (isolated molecules, 298.15 K, from a machine-learned potential, ±0.02 eV)**

| bond | radicals formed | bond dissociation enthalpy (eV) |
| --- | --- | --- |
| C-H | [CH2]C(C)C1CCCC(SC)N1 + hydrogen atom, [H] | 4.389 |
| C-H | CSC1CC[CH]C(C(C)C)N1 + hydrogen atom, [H] | 4.335 |
| C-H | CSC1C[CH]CC(C(C)C)N1 + hydrogen atom, [H] | 4.291 |
| C-H | CSC1[CH]CCC(C(C)C)N1 + hydrogen atom, [H] | 4.286 |
| C-H | CSC1CCCC([C](C)C)N1 + hydrogen atom, [H] | 4.212 |
| N-H | CSC1CCCC(C(C)C)[N]1 + hydrogen atom, [H] | 4.129 |
| C-H | [CH2]SC1CCCC(C(C)C)N1 + hydrogen atom, [H] | 4.077 |
| C-H | CSC1CCC[C](C(C)C)N1 + hydrogen atom, [H] | 3.957 |
| C-H | CS[C]1CCCC(C(C)C)N1 + hydrogen atom, [H] | 3.823 |
| C-C | C[CH]C1CCCC(SC)N1 + methyl radical, [CH3] | 3.798 |
| C-C | CSC1CCC[CH]N1 + isopropyl radical, C[CH]C | 3.500 |
| C-S | methyl radical, [CH3] + CC(C)C1CCCC([S])N1 | 3.228 |
| C-S | C[S] + CC(C)C1CCC[CH]N1 | 2.920 |